**Bond strengths (computed, gas phase, 298.15 K, machine-learned potential, ±0.5 kcal/mol)**

CC(=O)Oc1ccc(Cc2ccccc2)cn1

bond	radicals formed	bond dissociation enthalpy (kcal/mol)
C-H	CC(=O)Oc1[c]cc(Cc2ccccc2)cn1 + [H]	114.0
C-H	CC(=O)Oc1ccc(Cc2cc[c]cc2)cn1 + [H]	113.0
C-H	CC(=O)Oc1c[c]c(Cc2ccccc2)cn1 + [H]	113.0
C-H	CC(=O)Oc1ccc(Cc2c[c]ccc2)cn1 + [H]	112.7
C-H	CC(=O)Oc1ccc(Cc2[c]cccc2)cn1 + [H]	112.7
C-H	CC(=O)Oc1ccc(Cc2ccccc2)[c]n1 + [H]	108.2
C-H	[CH2]C(=O)Oc1ccc(Cc2ccccc2)cn1 + [H]	98.7
C-O	CC([O])=O + [c]1ccc(Cc2ccccc2)cn1	98.5
C-C	CC(=O)Oc1cc[c]cn1 + [CH2]c1ccccc1	92.5
C-C	[CH3] + O=[C]Oc1ccc(Cc2ccccc2)cn1	92.3
C-C	[CH2]c1ccc(OC(C)=O)nc1 + [c]1ccccc1	91.2
C-H	CC(=O)Oc1ccc([CH]c2ccccc2)cn1 + [H]	83.4
C-O	C[C]=O + [O]c1ccc(Cc2ccccc2)cn1	79.2

C#Cc1csc(Cl)n1

bond	radicals formed	bond dissociation enthalpy (kcal/mol)
C-C	[C]#C + Clc1n[c]cs1	140.2
C-H	[C]#Cc1csc(Cl)n1 + [H]	131.2
C-H	C#Cc1[c]sc(Cl)n1 + [H]	119.2
C-Cl	C#Cc1cs[c]n1 + [Cl]	92.9

CC(=O)C=CC(O)[SiH3]

bond	radicals formed	bond dissociation enthalpy (kcal/mol)
C-H	CC(=O)[C]=CC(O)[SiH3] + [H]	108.4
C-H	CC(=O)C=[C]C(O)[SiH3] + [H]	105.3
C-C	C[C]=O + [CH]=CC(O)[SiH3]	97.2
C-H	[CH2]C(=O)C=CC(O)[SiH3] + [H]	96.2
O-H	CC(=O)C=CC([O])[SiH3] + [H]	96.1
C-C	[CH]=CC(C)=O + O[CH][SiH3]	92.9
Si-H	CC(=O)C=CC(O)[SiH2] + [H]	92.2
C-C	[CH3] + O=[C]C=CC(O)[SiH3]	84.2
C-O	CC(=O)C=C[CH][SiH3] + [OH]	73.9
C-H	CC(=O)C=C[C](O)[SiH3] + [H]	72.5
C-Si	CC(=O)C=C[CH]O + [SiH3]	59.7